# Enthalpies of homolysis of Nc1cccc(NCS)c1, computed (gas phase, 298.15 K, ±2 kJ/mol)

{"bond": "C-S", "radicals_formed": "[CH2]Nc1cccc(N)c1 + sulfanyl radical, [SH]", "enthalpy_of_homolysis_kj_per_mol": 281}
{"bond": "C-N", "radicals_formed": "[NH]c1cccc(N)c1 + [CH2]S", "enthalpy_of_homolysis_kj_per_mol": 285}
{"bond": "S-H", "radicals_formed": "Nc1cccc(NC[S])c1 + hydrogen atom, [H]", "enthalpy_of_homolysis_kj_per_mol": 368}
{"bond": "C-H", "radicals_formed": "Nc1cccc(N[CH]S)c1 + hydrogen atom, [H]", "enthalpy_of_homolysis_kj_per_mol": 372}
{"bond": "N-H", "radicals_formed": "Nc1cccc([N]CS)c1 + hydrogen atom, [H]", "enthalpy_of_homolysis_kj_per_mol": 374}
{"bond": "N-H", "radicals_formed": "[NH]c1cccc(NCS)c1 + hydrogen atom, [H]", "enthalpy_of_homolysis_kj_per_mol": 380}
{"bond": "C-N", "radicals_formed": "Nc1c[c]ccc1 + [NH]CS", "enthalpy_of_homolysis_kj_per_mol": 423}
{"bond": "C-N", "radicals_formed": "amino radical, [NH2] + SCNc1c[c]ccc1", "enthalpy_of_homolysis_kj_per_mol": 436}
{"bond": "C-H", "radicals_formed": "Nc1c[c]cc(NCS)c1 + hydrogen atom, [H]", "enthalpy_of_homolysis_kj_per_mol": 470}
{"bond": "C-H", "radicals_formed": "Nc1cc[c]c(NCS)c1 + hydrogen atom, [H]", "enthalpy_of_homolysis_kj_per_mol": 473}
{"bond": "C-H", "radicals_formed": "Nc1[c]c(NCS)ccc1 + hydrogen atom, [H]", "enthalpy_of_homolysis_kj_per_mol": 477}
{"bond": "C-H", "radicals_formed": "Nc1[c]ccc(NCS)c1 + hydrogen atom, [H]", "enthalpy_of_homolysis_kj_per_mol": 478}